**Tautomers (computed, gas phase, 298.15 K, ±0.5 to 1 kcal/mol)**

tautomer A	tautomer B	ΔH (A to B) (kcal/mol)	ΔG (A to B) (kcal/mol)
CCC=C(O)N(C)CC=C(C)O	CCCC(=O)N(C)CCC(C)=O	-32.5	-33.3
CCC=C(O)N(C)CCC(C)=O	CCCC(=O)N(C)CCC(C)=O	-21.9	-22.6
C=C(O)CCN(C)C(O)=CCC	CCCC(=O)N(C)CCC(C)=O	-34.5	-36.0
C=C(O)CCN(C)C(=O)CCC	CCCC(=O)N(C)CCC(C)=O	-11.5	-12.6
NCC1CC(C=O)=C(O)O1	NCC1CC(C=O)C(=O)O1	-8.4	-9.2
NCC1CC(=CO)C(=O)O1	NCC1CC(C=O)C(=O)O1	0.5	-0.3
CC(C)C1=C(C(F)(F)F)C2C=C(C(C)C3CCCC3)C(O)=CC2=N1	CC(C)c1[nH]c2cc(O)c(C(C)C3CCCC3)cc2c1C(F)(F)F	-35.1	-35.1
CC(C)C1=C(C(F)(F)F)C2C=C(C(C)C3CCCC3)C(=O)CC2=N1	CC(C)c1[nH]c2cc(O)c(C(C)C3CCCC3)cc2c1C(F)(F)F	-28.4	-28.3
CC(C)c1[nH]c2c(c1C(F)(F)F)=CC(C(C)C1CCCC1)C(=O)C=2	CC(C)c1[nH]c2cc(O)c(C(C)C3CCCC3)cc2c1C(F)(F)F	-20.0	-20.1
CC(C)C1=C(C(F)(F)F)C2=CC(C(C)C3CCCC3)C(O)=CC2=N1	CC(C)c1[nH]c2cc(O)c(C(C)C3CCCC3)cc2c1C(F)(F)F	-27.4	-27.8
C=C(O)NCCC(O)CS	CC(=O)NCCC(O)CS	-26.3	-28.1
CC(O)=NCCC(O)CS	CC(=O)NCCC(O)CS	-14.0	-14.6